# Enthalpies of homolysis (calculated, gas phase, 298.15 K, some bonds left out, ±0.5 kcal/mol)

## Cc1cc2cccc(O)c2[nH]1

bond	radicals formed	enthalpy of homolysis (kcal/mol)
O-H	Cc1cc2cccc([O])c2[nH]1 + hydrogen atom ([H])	79.8
C-H	[CH2]c1cc2cccc(O)c2[nH]1 + hydrogen atom ([H])	87.3
C-C	methyl radical ([CH3]) + Oc1cccc2c[c][nH]c12	111.4
C-O	Cc1cc2ccc[c]c2[nH]1 + hydroxyl radical ([OH])	112.0
C-H	Cc1cc2c[c]cc(O)c2[nH]1 + hydrogen atom ([H])	112.9
C-H	Cc1cc2cc[c]c(O)c2[nH]1 + hydrogen atom ([H])	113.8
C-H	Cc1cc2[c]ccc(O)c2[nH]1 + hydrogen atom ([H])	113.9
C-H	Cc1[c]c2cccc(O)c2[nH]1 + hydrogen atom ([H])	119.9

## CC#Cc1ccc(CC#N)[nH]1

bond	radicals formed	enthalpy of homolysis (kcal/mol)
C-H	CC#Cc1ccc([CH]C#N)[nH]1 + hydrogen atom ([H])	76.2
C-H	[CH2]C#Cc1ccc(CC#N)[nH]1 + hydrogen atom ([H])	87.5
N-H	CC#CC1=CC=C(CC#N)[N]1 + hydrogen atom ([H])	88.9
C-C	CC#Cc1cc[c][nH]1 + [CH2]C#N	102.6
C-C	[CH2]c1ccc(C#CC)[nH]1 + [C]#N	103.5
C-C	methyl radical ([CH3]) + [C]#Cc1ccc(CC#N)[nH]1	115.6
C-H	CC#Cc1c[c]c(CC#N)[nH]1 + hydrogen atom ([H])	119.6
C-H	CC#Cc1[c]cc(CC#N)[nH]1 + hydrogen atom ([H])	120.2
C-C	[C]#CC + N#CCc1cc[c][nH]1	147.8